Reaction thermochemistry, computed (gas phase, 298.15 K, ±0.6 kcal/mol)

reaction: heat of reaction (kcal/mol); Gibbs energy of reaction (kcal/mol)
- O=CCOC(=O)CC(F)(F)F + C (methane) -> CC=O (acetaldehyde) + COC(=O)CC(F)(F)F: 1.3; -1.3
- O=CCOC(=O)CC(F)(F)F + ClCl (chlorine) -> O=CC(Cl)OC(=O)CC(F)(F)F + Cl (hydrogen chloride): -26.0; -25.4
- O=CCOC(=O)CC(F)(F)F + NO (hydroxylamine) -> O=C(CC(F)(F)F)OCC=NO + O (water): -13.6; -12.1
- O=CCOC(=O)CC(F)(F)F + C (methane) -> CC(=O)OCC=O + CC(F)(F)F: -3.9; -6.0
- O=CCOC(=O)CC1CC1 + O (water) -> O=C(CC1CC1)OCC(O)O: -9.6; 2.1
- O=CCOC(=O)CC1CC1 + OO (hydrogen peroxide) -> O=C(O)COC(=O)CC1CC1 + O (water): -88.3; -86.8
- O=CCOC(=O)CC1CC1 + CO (methanol) -> COC(O)COC(=O)CC1CC1: -14.2; -1.0
- O=CCOC(=O)CC1CC1 + NO (hydroxylamine) -> O=C(CC1CC1)OCC=NO + O (water): -13.2; -11.9
- O=CCOC(=O)CF + CN (methylamine) -> CN=CCOC(=O)CF + O (water): -5.2; -4.2
- O=CCOC(=O)CF + C (methane) -> CC=O (acetaldehyde) + COC(=O)CF: 1.6; -0.9
- O=CCOC(=O)CF + O (water) -> O=C(CF)OCC(O)O: -9.8; 1.8
- O=CCOC(=O)CF + OO (hydrogen peroxide) -> O=C(O)COC(=O)CF + O (water): -88.2; -86.9
- O=CCOC(=O)CO + ClCl (chlorine) -> O=CCOC(=O)C(O)Cl + Cl (hydrogen chloride): -29.6; -28.8
- O=CCOC(=O)CO + CN (methylamine) -> CN=CCOC(=O)CO + O (water): -5.7; -4.8
- O=CCOC(=O)CO + OO (hydrogen peroxide) -> O=C(O)COC(=O)CO + O (water): -88.3; -86.9
- O=CCOC(=O)CO + CO (methanol) -> COC(O)COC(=O)CO: -13.8; -0.5
- O=CCOC(=O)C[N+](=O)[O-] + OO (hydrogen peroxide) -> O=C(O)COC(=O)C[N+](=O)[O-] + O (water): -88.2; -86.8
- O=CCOC(=O)C[N+](=O)[O-] + 3 [H][H] (hydrogen) -> NCC(=O)OCC=O + 2 O (water): -110.0; -107.0
- O=CCOC(=O)C[N+](=O)[O-] + ClCl (chlorine) -> O=CCOC(=O)C(Cl)[N+](=O)[O-] + Cl (hydrogen chloride): -20.8; -20.0
- O=CCOC(=O)C[N+](=O)[O-] + C (methane) -> C=O (formaldehyde) + CCOC(=O)C[N+](=O)[O-]: 6.4; 4.7
- [N-]=[N+]=CCC(=O)OCBr + ClCl (chlorine) -> [N-]=[N+]=CC(Cl)C(=O)OCBr + Cl (hydrogen chloride): -26.3; -25.6
- [N-]=[N+]=CCC(=O)OCBr + C (methane) -> CC(=O)OCBr + CC=[N+]=[N-]: 2.7; -0.9
- [N-]=[N+]=CCC(=O)OCBr + ClCl (chlorine) -> [N-]=[N+]=CCC(=O)OC(Cl)Br + Cl (hydrogen chloride): -24.7; -24.1
- [N-]=[N+]=CCC(=O)OCBr + C (methane) -> CCC=[N+]=[N-] + O=COCBr: 10.6; 8.0